Calculated conformers of N#C[C@@H]1CO[C@H]2CNC[C@@H]12 (gas phase, atoms numbered as in the SMILES, hydrogens last, machine-learned potential, ±0.1 kcal/mol)

conformer,shape,ΔE (kcal/mol)
1,differs in other angles,0.00
2,differs in other angles,2.19